Conformers of CC(C)/C=C/[C@@H](O)C(C)(C)C (calculated, gas phase, atoms numbered as in the SMILES, hydrogens last, ±0.004 eV)

conformer	shape	energy above the lowest (eV)
1	C1-C2-C4-C5 121°; C4-C5-C6-O7 120°; C5-C6-O7-H22 -49°; C5-C6-C8-C9 61°	0.000
2	C1-C2-C4-C5 -120°; C4-C5-C6-O7 123°; C5-C6-O7-H22 -48°; C5-C6-C8-C9 62°	0.009
3	C1-C2-C4-C5 -2°; C4-C5-C6-O7 118°; C5-C6-O7-H22 -49°; C5-C6-C8-C9 179°	0.011
4	C1-C2-C4-C5 117°; C4-C5-C6-O7 3°; C5-C6-O7-H22 56°; C5-C6-C8-C9 -63°	0.065
5	C1-C2-C4-C5 -122°; C4-C5-C6-O7 6°; C5-C6-O7-H22 55°; C5-C6-C8-C9 59°	0.077